## Conformers (computed, gas phase, atoms numbered as in the SMILES, hydrogens last, ±0.4 kJ/mol)

### CO/C(COc1ccccc1)=N/CCO

| conformer | shape | relative energy (kJ/mol) |
| --- | --- | --- |
| 1 | C1-O2-C3-C4 179°; O2-C3-C4-O5 137°; C3-C4-O5-C6 -66°; C4-O5-C6-C7 -4°; C3-N12-C13-C14 -159° | 0.00 |
| 2 | C1-O2-C3-C4 175°; O2-C3-C4-O5 158°; C3-C4-O5-C6 -73°; C4-O5-C6-C7 3°; C3-N12-C13-C14 -80° | 5.51 |
| 3 | C1-O2-C3-C4 180°; O2-C3-C4-O5 -24°; C3-C4-O5-C6 -71°; C4-O5-C6-C7 2°; C3-N12-C13-C14 -174°; hydrogen bond O15-H···N12 2.27 Å | 6.08 |
| 4 | C1-O2-C3-C4 179°; O2-C3-C4-O5 -107°; C3-C4-O5-C6 -180°; C4-O5-C6-C7 2°; C3-N12-C13-C14 101° | 9.00 |
| 5 | C1-O2-C3-C4 179°; O2-C3-C4-O5 2°; C3-C4-O5-C6 -179°; C4-O5-C6-C7 -180°; C3-N12-C13-C14 174°; hydrogen bond O15-H···N12 2.27 Å | 11.25 |

### CO/C(COc1ccccc1)=N\CCO

| conformer | shape | relative energy (kJ/mol) |
| --- | --- | --- |
| 1 | C1-O2-C3-C4 0°; O2-C3-C4-O5 -55°; C3-C4-O5-C6 -74°; C4-O5-C6-C7 -180°; C3-N12-C13-C14 175°; hydrogen bond O15-H···N12 2.29 Å | 0.00 |
| 2 | C1-O2-C3-C4 -3°; O2-C3-C4-O5 -51°; C3-C4-O5-C6 -69°; C4-O5-C6-C7 -3°; C3-N12-C13-C14 -169°; hydrogen bond O15-H···N12 2.29 Å | 0.14 |
| 3 | C1-O2-C3-C4 -3°; O2-C3-C4-O5 63°; C3-C4-O5-C6 -177°; C4-O5-C6-C7 -4°; C3-N12-C13-C14 177°; hydrogen bond O15-H···N12 2.29 Å | 3.49 |
| 4 | C1-O2-C3-C4 9°; O2-C3-C4-O5 -58°; C3-C4-O5-C6 -75°; C4-O5-C6-C7 2°; C3-N12-C13-C14 -91° | 8.92 |
| 5 | C1-O2-C3-C4 2°; O2-C3-C4-O5 -53°; C3-C4-O5-C6 -71°; C4-O5-C6-C7 -2°; C3-N12-C13-C14 -176° | 11.21 |

### COC(=O)[C@]1([C@H](O)[C@H]2[C@@H]([Si](C)(C)C)S[C@@H](C(=O)O)C[C@H]2Cl)CS1

| conformer | shape | relative energy (kJ/mol) |
| --- | --- | --- |
| 1 | C1-O2-C3-O4 -1°; O2-C3-C5-C6 -22°; C3-C5-C6-O7 73°; C5-C6-O7-H28 58°; C5-C6-C8-C9 175°; C6 on C8 axial; Si10 on C9 equatorial; C16 on C15 equatorial; Cl21 on C20 equatorial | 0.00 |
| 2 | C1-O2-C3-O4 0°; O2-C3-C5-C6 -59°; C3-C5-C6-O7 76°; C5-C6-O7-H28 51°; C5-C6-C8-C9 169° | 17.36 |
| 3 | C1-O2-C3-O4 4°; O2-C3-C5-C6 60°; C3-C5-C6-O7 -168°; C5-C6-O7-H28 -63°; C5-C6-C8-C9 -92°; C6 on C8 axial; Si10 on C9 equatorial; C16 on C15 equatorial; Cl21 on C20 equatorial | 24.17 |
| 4 | C1-O2-C3-O4 -3°; O2-C3-C5-C6 166°; C3-C5-C6-O7 -161°; C5-C6-O7-H28 173°; C5-C6-C8-C9 92° | 26.07 |